Bond dissociation enthalpies, computed (gas phase, 298.15 K, some bonds left out, from a machine-learned potential, ±0.5 kcal/mol)

**2-tert-butylpyridine, CC(C)(C)c1ccccn1**

bond: radicals formed; bond dissociation enthalpy (kcal/mol)
C-C: methyl radical, [CH3] + C[C](C)c1ccccn1; 76.1
C-C: tert-butyl radical, C[C](C)C + [c]1ccccn1; 95.9
C-H: [CH2]C(C)(C)c1ccccn1 + hydrogen atom, [H]; 102.3
C-H: CC(C)(C)c1ccc[c]n1 + hydrogen atom, [H]; 106.5
C-H: CC(C)(C)c1c[c]ccn1 + hydrogen atom, [H]; 111.6
C-H: CC(C)(C)c1[c]cccn1 + hydrogen atom, [H]; 111.7
C-H: CC(C)(C)c1cc[c]cn1 + hydrogen atom, [H]; 113.5

**3-tert-butylpyridine, CC(C)(C)c1cccnc1**

C-C: methyl radical, [CH3] + C[C](C)c1cccnc1; 76.1
C-C: tert-butyl radical, C[C](C)C + [c]1cccnc1; 98.9
C-H: [CH2]C(C)(C)c1cccnc1 + hydrogen atom, [H]; 102.1
C-H: CC(C)(C)c1[c]nccc1 + hydrogen atom, [H]; 105.3
C-H: CC(C)(C)c1cc[c]nc1 + hydrogen atom, [H]; 107.3
C-H: CC(C)(C)c1[c]ccnc1 + hydrogen atom, [H]; 110.7
C-H: CC(C)(C)c1c[c]cnc1 + hydrogen atom, [H]; 112.7

**CC(C)(C)c1cccnc1C(=O)O**

C-C: methyl radical, [CH3] + C[C](C)c1cccnc1C(=O)O; 74.7
C-C: CC(C)(C)c1[c]nccc1 + O=[C]O; 94.4
C-C: tert-butyl radical, C[C](C)C + O=C(O)c1[c]cccn1; 95.2
C-H: [CH2]C(C)(C)c1cccnc1C(=O)O + hydrogen atom, [H]; 101.2
C-O: CC(C)(C)c1cccnc1[C]=O + hydroxyl radical, [OH]; 109.0
C-H: CC(C)(C)c1cc[c]nc1C(=O)O + hydrogen atom, [H]; 109.1
C-H: CC(C)(C)c1[c]ccnc1C(=O)O + hydrogen atom, [H]; 109.9
O-H: CC(C)(C)c1cccnc1C([O])=O + hydrogen atom, [H]; 111.6
C-H: CC(C)(C)c1c[c]cnc1C(=O)O + hydrogen atom, [H]; 113.7

**CC(C)(C)c1cccnc1O[N+](=O)[O-]**

N-O: CC(C)(C)c1cccnc1[O] + O=[N+][O-]; 19.4
C-C: methyl radical, [CH3] + C[C](C)c1cccnc1O[N+](=O)[O-]; 76.6
C-O: CC(C)(C)c1[c]nccc1 + [O][N+](=O)[O-]; 89.5
C-C: tert-butyl radical, C[C](C)C + O=[N+]([O-])Oc1[c]cccn1; 100.6
C-H: [CH2]C(C)(C)c1cccnc1O[N+](=O)[O-] + hydrogen atom, [H]; 102.5
C-H: CC(C)(C)c1cc[c]nc1O[N+](=O)[O-] + hydrogen atom, [H]; 108.9
C-H: CC(C)(C)c1[c]ccnc1O[N+](=O)[O-] + hydrogen atom, [H]; 111.1
C-H: CC(C)(C)c1c[c]cnc1O[N+](=O)[O-] + hydrogen atom, [H]; 113.9

**CC(C)(C)c1ncccc1C(N)=O**

C-C: methyl radical, [CH3] + C[C](C)c1ncccc1C(N)=O; 74.9
C-C: tert-butyl radical, C[C](C)C + NC(=O)c1[c]nccc1; 87.7
C-C: CC(C)(C)c1[c]cccn1 + N[C]=O; 93.6
C-N: CC(C)(C)c1ncccc1[C]=O + amino radical, [NH2]; 95.7
C-H: [CH2]C(C)(C)c1ncccc1C(N)=O + hydrogen atom, [H]; 102.1
C-H: CC(C)(C)c1n[c]ccc1C(N)=O + hydrogen atom, [H]; 106.5
C-H: CC(C)(C)c1ncc[c]c1C(N)=O + hydrogen atom, [H]; 111.5
N-H: CC(C)(C)c1ncccc1C([NH])=O + hydrogen atom, [H]; 112.2
C-H: CC(C)(C)c1nc[c]cc1C(N)=O + hydrogen atom, [H]; 113.6

**CC(C)(C)c1ncccc1F**

C-C: tert-butyl radical, C[C](C)C + Fc1[c]nccc1; 95.7
C-H: [CH2]C(C)(C)c1ncccc1F + hydrogen atom, [H]; 102.0
C-H: CC(C)(C)c1n[c]ccc1F + hydrogen atom, [H]; 107.8
C-H: CC(C)(C)c1nc[c]cc1F + hydrogen atom, [H]; 113.3
C-H: CC(C)(C)c1ncc[c]c1F + hydrogen atom, [H]; 114.5
C-F: CC(C)(C)c1[c]cccn1 + fluorine atom, [F]; 122.9

**CC(C)(C)c1ncccc1N**

C-C: methyl radical, [CH3] + C[C](C)c1ncccc1N; 75.2
N-H: CC(C)(C)c1ncccc1[NH] + hydrogen atom, [H]; 89.0
C-C: tert-butyl radical, C[C](C)C + Nc1[c]nccc1; 90.8
C-H: [CH2]C(C)(C)c1ncccc1N + hydrogen atom, [H]; 98.6
C-N: CC(C)(C)c1[c]cccn1 + amino radical, [NH2]; 98.6
C-H: CC(C)(C)c1n[c]ccc1N + hydrogen atom, [H]; 107.4
C-H: CC(C)(C)c1ncc[c]c1N + hydrogen atom, [H]; 112.1
C-H: CC(C)(C)c1nc[c]cc1N + hydrogen atom, [H]; 113.0

**CC(C)(C)c1ncccc1S**

C-C: methyl radical, [CH3] + C[C](C)c1ncccc1S; 75.7
S-H: CC(C)(C)c1ncccc1[S] + hydrogen atom, [H]; 80.7
C-S: CC(C)(C)c1[c]cccn1 + sulfanyl radical, [SH]; 82.1
C-C: tert-butyl radical, C[C](C)C + Sc1[c]nccc1; 91.4
C-H: [CH2]C(C)(C)c1ncccc1S + hydrogen atom, [H]; 99.2
C-H: CC(C)(C)c1n[c]ccc1S + hydrogen atom, [H]; 107.0
C-H: CC(C)(C)c1ncc[c]c1S + hydrogen atom, [H]; 111.2
C-H: CC(C)(C)c1nc[c]cc1S + hydrogen atom, [H]; 113.3